**Calculated conformers (gas phase, atoms numbered as in the SMILES, hydrogens last, machine-learned potential, ±0.004 eV)**

**c1ccc([C@@H]2CCC[C@@H](C3CC3)C2)cc1**

conformer: shape | energy above the lowest (eV)
1: C3-C4-C5-C6 61°; C8-C9-C10-C11 -84°; C4 on C5 equatorial; C10 on C9 axial | 0.000
2: C3-C4-C5-C6 23°; C8-C9-C10-C11 -84°; C4 on C5 equatorial; C10 on C9 axial | 0.018
3: C3-C4-C5-C6 -5°; C8-C9-C10-C11 -84°; C4 on C5 axial; C10 on C9 equatorial | 0.042
4: C3-C4-C5-C6 131°; C8-C9-C10-C11 -83°; C4 on C5 axial; C10 on C9 equatorial | 0.045

**c1ccc([C@@H]2CCC[C@H](C3CC3)C2)cc1**

1: C3-C4-C5-C6 -117°; C8-C9-C10-C11 154°; C4 on C5 equatorial; C10 on C9 equatorial | 0.000
2: C3-C4-C5-C6 -117°; C8-C9-C10-C11 -79°; C4 on C5 equatorial; C10 on C9 equatorial | 0.072
3: C3-C4-C5-C6 61°; C8-C9-C10-C11 -46°; C4 on C5 equatorial; C10 on C9 equatorial | 0.072
4: C3-C4-C5-C6 178°; C8-C9-C10-C11 86°; C4 on C5 axial; C10 on C9 axial | 0.171

**C=C(C)[SiH2]OC**

1: C1-C2-Si4-O5 120°; C2-Si4-O5-C6 -60° | 0.000
2: C1-C2-Si4-O5 125°; C2-Si4-O5-C6 174° | 0.017
3: C1-C2-Si4-O5 -11°; C2-Si4-O5-C6 -74° | 0.030
4: C1-C2-Si4-O5 0°; C2-Si4-O5-C6 180° | 0.032

16
C=C(C)[SiH2]OC conformer 1, 0.000 eV
C -1.123 -1.653 -0.454
C -0.005 -1.037 -0.049
C 0.650 -1.378 1.262
Si 0.738 0.285 -1.124
O 0.809 1.720 -0.334
C -0.369 2.346 0.143
H -1.599 -1.406 -1.394
H -1.594 -2.429 0.142
H 0.076 -2.123 1.813
H 1.656 -1.769 1.102
H 0.756 -0.490 1.888
H -0.103 0.392 -2.338
H 2.135 -0.021 -1.475
H -1.042 2.597 -0.680
H -0.081 3.262 0.652
H -0.903 1.703 0.846

16
C=C(C)[SiH2]OC conformer 2, 0.017 eV
C 1.051 -2.115 -0.704
C 0.088 -1.277 -0.299
C -1.364 -1.550 -0.581
Si 0.558 0.240 0.650
O -0.080 1.529 -0.133
C -0.006 2.838 0.402
H 0.818 -3.027 -1.243
H 2.098 -1.917 -0.511
H -1.808 -0.725 -1.139
H -1.489 -2.467 -1.156
H -1.930 -1.646 0.347
H 2.032 0.341 0.738
H 0.011 0.206 2.029
H -0.474 2.888 1.387
H 1.030 3.171 0.487
H -0.533 3.509 -0.272

16
C=C(C)[SiH2]OC conformer 3, 0.030 eV
C 0.655 0.272 1.539
C -0.306 0.680 0.701
C -0.873 2.073 0.772
Si -0.971 -0.498 -0.577
O -0.059 -1.851 -0.692
C 1.210 -1.851 -1.322
H 1.063 0.930 2.298
H 1.056 -0.733 1.494
H -1.949 2.049 0.953
H -0.407 2.648 1.572
H -0.721 2.606 -0.168
H -1.004 0.203 -1.883
H -2.332 -0.937 -0.221
H 1.144 -1.456 -2.338
H 1.930 -1.255 -0.760
H 1.562 -2.879 -1.367

16
C=C(C)[SiH2]OC conformer 4, 0.032 eV
C -1.204 -1.360 0.863
C -0.299 -1.205 -0.110
C 0.110 -2.350 -0.999
Si 0.483 0.450 -0.389
O -0.135 1.490 0.714
C 0.272 2.846 0.757
H -1.496 -0.536 1.499
H -1.675 -2.320 1.044
H -0.420 -3.263 -0.729
H -0.102 -2.130 -2.046
H 1.181 -2.543 -0.925
H 0.210 0.935 -1.763
H 1.956 0.366 -0.248
H 1.344 2.929 0.947
H -0.266 3.334 1.564
H 0.040 3.356 -0.180

**C=CC/N=C\CSC**

1: C1-C2-C3-N4 -7°; C2-C3-N4-C5 85°; N4-C5-C6-S7 115°; C5-C6-S7-C8 -65° | 0.000
2: C1-C2-C3-N4 -3°; C2-C3-N4-C5 133°; N4-C5-C6-S7 -108°; C5-C6-S7-C8 66° | 0.005
3: C1-C2-C3-N4 -129°; C2-C3-N4-C5 89°; N4-C5-C6-S7 114°; C5-C6-S7-C8 -66° | 0.014
4: C1-C2-C3-N4 131°; C2-C3-N4-C5 -97°; N4-C5-C6-S7 128°; C5-C6-S7-C8 -65° | 0.020
5: C1-C2-C3-N4 -1°; C2-C3-N4-C5 179°; N4-C5-C6-S7 115°; C5-C6-S7-C8 -64° | 0.026

19
C=CC/N=C\CSC conformer 1, 0.000 eV
C -2.562 0.809 0.910
C -1.788 -0.141 1.428
C -0.815 -0.994 0.665
N -0.891 -0.814 -0.776
C -0.242 0.137 -1.317
C 0.661 1.147 -0.672
S 2.364 0.928 -1.245
C 2.701 -0.698 -0.550
H -2.556 1.032 -0.147
H -3.234 1.375 1.539
H -1.836 -0.349 2.491
H 0.193 -0.813 1.055
H -1.039 -2.041 0.873
H -0.319 0.224 -2.400
H 0.377 2.145 -1.007
H 0.616 1.131 0.414
H 1.982 -1.432 -0.908
H 3.695 -0.982 -0.888
H 2.694 -0.665 0.537

19
C=CC/N=C\CSC conformer 2, 0.005 eV
C -1.205 2.247 0.761
C 0.088 1.966 0.905
C 0.652 0.607 1.199
N -0.394 -0.380 1.376
C -0.336 -1.512 0.802
C 0.695 -2.061 -0.142
S 0.015 -2.138 -1.819
C -0.168 -0.375 -2.139
H -1.531 3.254 0.547
H -1.956 1.478 0.872
H 0.825 2.755 0.803
H 1.213 0.660 2.136
H 1.376 0.358 0.416
H -1.175 -2.183 0.977
H 0.910 -3.096 0.123
H 1.631 -1.510 -0.145
H -0.636 -0.283 -3.116
H -0.806 0.096 -1.394
H 0.802 0.118 -2.163

19
C=CC/N=C\CSC conformer 3, 0.014 eV
C -0.394 -1.534 2.407
C -0.751 -1.860 1.166
C -0.013 -1.422 -0.061
N -0.946 -0.824 -1.017
C -1.186 0.423 -0.960
C -0.602 1.463 -0.049
S 0.395 2.638 -1.001
C 1.717 1.534 -1.527
H 0.475 -0.918 2.601
H -0.956 -1.879 3.262
H -1.629 -2.472 0.996
H 0.420 -2.292 -0.554
H 0.809 -0.758 0.218
H -1.889 0.815 -1.694
H -0.019 1.047 0.768
H -1.408 2.059 0.379
H 2.291 1.183 -0.672
H 2.369 2.111 -2.177
H 1.318 0.688 -2.084

19
C=CC/N=C\CSC conformer 4, 0.020 eV
C -1.618 1.310 1.197
C -1.163 1.522 -0.036
C 0.273 1.797 -0.360
N 0.715 0.936 -1.456
C 1.332 -0.146 -1.203
C 1.666 -0.771 0.125
S 1.115 -2.494 0.160
C -0.662 -2.235 0.028
H -0.954 1.321 2.052
H -2.667 1.131 1.387
H -1.843 1.501 -0.880
H 0.370 2.822 -0.720
H 0.882 1.710 0.544
H 1.634 -0.745 -2.061
H 2.748 -0.819 0.252
H 1.240 -0.235 0.969
H -0.911 -1.692 -0.881
H -1.118 -3.222 -0.009
H -1.040 -1.693 0.892

**C=C[C@@H](CSC)C(=O)NCC**

1: C1-C2-C3-C4 132°; C2-C3-C4-S5 56°; C3-C4-S5-C6 79°; C2-C3-C7-O8 -174°; C3-C7-N9-C10 176° | 0.000
2: C1-C2-C3-C4 113°; C2-C3-C4-S5 -177°; C3-C4-S5-C6 76°; C2-C3-C7-O8 -62°; C3-C7-N9-C10 174° | 0.017
3: C1-C2-C3-C4 128°; C2-C3-C4-S5 -60°; C3-C4-S5-C6 -170°; C2-C3-C7-O8 -149°; C3-C7-N9-C10 179° | 0.028
4: C1-C2-C3-C4 129°; C2-C3-C4-S5 -61°; C3-C4-S5-C6 -172°; C2-C3-C7-O8 -155°; C3-C7-N9-C10 175° | 0.049
5: C1-C2-C3-C4 120°; C2-C3-C4-S5 -63°; C3-C4-S5-C6 -67°; C2-C3-C7-O8 -68°; C3-C7-N9-C10 180° | 0.074

**Nc1ccc(C[C@@H](F)CCO)cc1**

1: H14-N1-C2-C3 27°; C4-C5-C6-C7 101°; C5-C6-C7-F8 172°; C6-C7-C9-C10 -178°; C7-C9-C10-O11 75° | 0.000
2: H14-N1-C2-C3 27°; C4-C5-C6-C7 94°; C5-C6-C7-F8 64°; C6-C7-C9-C10 -175°; C7-C9-C10-O11 75° | 0.031
3: H14-N1-C2-C3 156°; C4-C5-C6-C7 107°; C5-C6-C7-F8 174°; C6-C7-C9-C10 180°; C7-C9-C10-O11 -64° | 0.033
4: H14-N1-C2-C3 -28°; C4-C5-C6-C7 76°; C5-C6-C7-F8 -68°; C6-C7-C9-C10 176°; C7-C9-C10-O11 -65° | 0.033
5: H14-N1-C2-C3 -156°; C4-C5-C6-C7 107°; C5-C6-C7-F8 173°; C6-C7-C9-C10 174°; C7-C9-C10-O11 -64° | 0.042